## Reaction energies (calculated, gas phase, 298.15 K, ±0.6 kcal/mol)

| reaction | type | ΔH (kcal/mol) |
| --- | --- | --- |
| C=CCN(C)N=O + ClCl -> C=CC(Cl)N(C)N=O + Cl | chlorination of a saturated carbon | -29.4 |
| C=CCN(C)N=O + C -> C=C + CCN(C)N=O | exchange of groups with methane | 4.5 |
| C=CCN(C)N=O + C=CC=C -> CN(CC1CC=CCC1)N=O | Diels-Alder reaction with 1,3-butadiene | -40.8 |
| C=CCN(C)N=O + C -> C=CC + CN(C)N=O | exchange of groups with methane | 3.6 |
| CC#CCN(C)N=O + [H][H] -> CC=CCN(C)N=O | hydrogenation of the C#C bond to C=C | -41.0 |
| CC#CCN(C)N=O + ClCl -> CC#CCN(CCl)N=O + Cl | chlorination of a saturated carbon | -28.5 |
| CC#CCN(C)N=O + C -> C#CC + CCN(C)N=O | exchange of groups with methane | 3.3 |
| CC#CCN(C)N=O + ClCl -> CN(CC#CCCl)N=O + Cl | chlorination of a saturated carbon | -23.7 |
| CC(=O)CCN(C)N=O + NO -> CC(CCN(C)N=O)=NO + O | oxime formation | -8.9 |
| CC(=O)CCN(C)N=O + ClCl -> CC(=O)C(Cl)CN(C)N=O + Cl | chlorination of a saturated carbon | -25.2 |
| CC(=O)CCN(C)N=O + ClCl -> CC(=O)CCN(CCl)N=O + Cl | chlorination of a saturated carbon | -26.8 |
| CC(=O)CCN(C)N=O + C#N -> CN(CCC(C)(O)C#N)N=O | addition of hydrogen cyanide to the carbonyl group | -7.6 |
| CC(=O)CN(C)N=O + CN -> CN=C(C)CN(C)N=O + O | imine formation with methylamine | -1.5 |
| CC(=O)CN(C)N=O + C#N -> CN(CC(C)(O)C#N)N=O | addition of hydrogen cyanide to the carbonyl group | -10.6 |
| CC(=O)CN(C)N=O + [H][H] -> CC(O)CN(C)N=O | hydrogenation of the C=O bond | -15.3 |
| CC(=O)CN(C)N=O + C -> CC=O + CCN(C)N=O | exchange of groups with methane | 8.0 |
| CC(=O)NCN(C)N=O + O -> CC(=O)O + CN(CN)N=O | hydrolysis of the C(=O)-N bond | 5.7 |
| CC(=O)NCN(C)N=O + C -> CC + CN(CNC=O)N=O | exchange of groups with methane | 9.4 |
| CC(=O)NCN(C)N=O + ClCl -> CC(=O)NC(Cl)N(C)N=O + Cl | chlorination of a saturated carbon | -26.6 |
| CC(=O)NCN(C)N=O + ClCl -> CC(=O)NCN(CCl)N=O + Cl | chlorination of a saturated carbon | -26.3 |
| CCCN(C)N=O + ClCl -> CC(Cl)CN(C)N=O + Cl | chlorination of a saturated carbon | -31.1 |
| CCCN(C)N=O + C -> CCC + CN(C)N=O | exchange of groups with methane | 5.0 |
| CCCN(C)N=O + ClCl -> CCCN(CCl)N=O + Cl | chlorination of a saturated carbon | -27.6 |
| CCCN(C)N=O + C -> CC + CCN(C)N=O | exchange of groups with methane | 3.1 |